# Calculated effects of one substituent (isolated molecules, 298.15 K, machine-learned potential, ±0.6 kcal/mol)

## Bond dissociation enthalpy

| substituent | molecule | product | bond dissociation enthalpy (kcal/mol) |
| --- | --- | --- | --- |
| acetyl | CCCOC(=O)c1cccc(C(C)=O)c1 | CCCOC(=O)c1cc[c]c(C(C)=O)c1 + [H] | 112.4 |
| ethyl | CCCOC(=O)c1cccc(CC)c1 | CCCOC(=O)c1cc[c]c(CC)c1 + [H] | 112.6 |
| phenyl | CCCOC(=O)c1cccc(-c2ccccc2)c1 | CCCOC(=O)c1cc[c]c(-c2ccccc2)c1 + [H] | 112.6 |
| methyl | CCCOC(=O)c1cccc(C)c1 | CCCOC(=O)c1cc[c]c(C)c1 + [H] | 112.6 |
| methylthio | CCCOC(=O)c1cccc(SC)c1 | CCCOC(=O)c1cc[c]c(SC)c1 + [H] | 113.4 |
| methoxy | CCCOC(=O)c1cccc(OC)c1 | CCCOC(=O)c1cc[c]c(OC)c1 + [H] | 113.4 |
| mercapto | CCCOC(=O)c1cccc(S)c1 | CCCOC(=O)c1cc[c]c(S)c1 + [H] | 113.5 |
| acetamido | CCCOC(=O)c1cccc(NC(C)=O)c1 | CCCOC(=O)c1cc[c]c(NC(C)=O)c1 + [H] | 113.6 |
| acetoxy | CCCOC(=O)c1cccc(OC(C)=O)c1 | CCCOC(=O)c1cc[c]c(OC(C)=O)c1 + [H] | 113.7 |
| trifluoromethyl | CCCOC(=O)c1cccc(C(F)(F)F)c1 | CCCOC(=O)c1cc[c]c(C(F)(F)F)c1 + [H] | 114.3 |
| cyano | CCCOC(=O)c1cccc(C#N)c1 | CCCOC(=O)c1cc[c]c(C#N)c1 + [H] | 114.7 |
| methylsulfonyl | CCCOC(=O)c1cccc(S(C)(=O)=O)c1 | CCCOC(=O)c1cc[c]c(S(C)(=O)=O)c1 + [H] | 114.8 |

## Deprotonation enthalpy

| substituent | molecule | product | deprotonation enthalpy (kcal/mol) |
| --- | --- | --- | --- |
| nitro | CP(C)(=O)CC(=O)OC[N+](=O)[O-] | CP(C)(=O)[CH-]C(=O)OC[N+](=O)[O-] | 335.5 |
| chloro | CP(C)(=O)CC(=O)OCCl | CP(C)(=O)[CH-]C(=O)OCCl | 338.7 |
| carbamoyl | CP(C)(=O)CC(=O)OCC(N)=O | CP(C)(=O)[CH-]C(=O)OCC(N)=O | 339.8 |
| acetyl | CC(=O)COC(=O)CP(C)(C)=O | CC(=O)COC(=O)[CH-]P(C)(C)=O | 341.4 |
| acetamido | CC(=O)NCOC(=O)CP(C)(C)=O | CC(=O)NCOC(=O)[CH-]P(C)(C)=O | 343.1 |
| H | COC(=O)CP(C)(C)=O | COC(=O)[CH-]P(C)(C)=O | 347.5 |
| benzyl | CP(C)(=O)CC(=O)OCCc1ccccc1 | CP(C)(=O)[CH-]C(=O)OCCc1ccccc1 | 347.6 |